Acidities (calculated, isolated molecules, 298.15 K, ±2 kJ/mol)

OB(O)Nc1nnno1:

ion formed: atom, deprotonation enthalpy (kJ/mol)
OB(O)[N-]c1nnno1: N, 1414
[O-]B(O)Nc1nnno1: O, 1426

OB(O)Oc1cnns1:

[O-]B(O)Oc1cnns1: O, 1370